Figures of single atoms, relaxed, computed

atoms of       figures tried  stay in one piece  commonest pieces
Al + Cl + H    91             5%                 HCl / AlCl / H2 / AlHCl
Al + O         119            61%                O2 / Al12O13 / Al6O6 / Al3O3
B + N          115            74%                N2 / B8N8 / B6N6 / B13N13
Be + O         149            68%                O2 / Be6O6 / Be11O11 / Be9O10
Br + K         136            96%                K8Br8 / K9Br9 / K6Br6 / K12Br12
C              245            96%                C12 / C20 / C16 / C15
C + Cl + Mg    89             65%                CCl / C7Cl6Mg6 / C6Cl6Mg5 / C5Cl4Mg18
C + F          90             10%                CF2 / C2F2 / F2 / CF
C + H          92             3%                 C2H2 / H2 / C3H3 / C4H2
C + H + N + O  107            2%                 CHNO / CHN / H2 / CO
C + H + S      96             3%                 CS / CHS / H2 / CH2S
C + N          136            40%                N2 / C2N2 / C22N4 / C6N6
C + O          123            8%                 CO / CO2 / O2 / C2O
Ca + F         111            86%                Ca6F6 / Ca8F8 / Ca12F12 / Ca10F10
Cl + Na        131            95%                Na8Cl8 / Na13Cl13 / Na6Cl6 / Na7Cl7
Cl + Na + O    106            59%                O2 / Cl2 / Na5Cl5O6 / Na6Cl6O7
F + Li         133            89%                Li9F9 / Li8F8 / F2 / Li6F6
H              101            0%                 H2 / H
H + Li         98             45%                H2 / H8Li8 / H12Li12 / H11Li11
H + N          102            0%                 N2 / H2 / H2N2 / H2N
H + Na + O     124            60%                H2 / Na6H6O7 / O2 / Na8H8O9
H + O          97             0%                 H2O / HO / HO2 / H2
H + O + S      81             0%                 HSO / H2 / H2SO / SO
H + O + Si     83             51%                H2 / O2 / Si4H4O4 / SiO
Li             39             100%               Li20 / Li14 / Li16 / Li28
Mg             50             100%               Mg25 / Mg15 / Mg12 / Mg29
Mg + O         118            79%                O2 / Mg11O11 / Mg9O10 / Mg6O6
N              147            0%                 N2 / N6 / N3 / N
Na             39             100%               Na20 / Na14 / Na28 / Na12
O              123            0%                 O2 / O3 / O / O4
O + P          91             36%                O2 / P2 / P2O3 / P2O
O + Si         104            71%                O2 / Si6O6 / Si9O10 / Si22O5
S              156            1%                 S3 / S4 / S2 / S5
S + Zn         138            75%                Zn / Zn17S2 / Zn12S12 / Zn9S10
Si             159            100%               Si12 / Si20 / Si21 / Si22

Wheel of single atoms of Br and K, K21Br5

Start (Å):
K 7.96 2.92 -0.05
K 6.56 5.35 -0.05
K 4.37 7.46 -0.10
K 1.47 8.44 -0.10
K -1.34 8.44 0.01
K -4.44 7.51 0.02
K -6.44 5.41 -0.08
K -7.96 2.88 -0.01
K -8.68 -0.06 -0.03
K -8.09 -2.78 -0.07
K -6.56 -5.59 -0.05
K -4.37 -7.55 -0.05
K -1.58 -8.33 -0.14
K 1.40 -8.28 0.06
K 4.37 -7.56 -0.01
K 6.46 -5.43 -0.03
K 7.96 -2.97 0.06
Br -5.89 -0.02 -0.10
Br -2.84 -0.08 -0.09
Br -0.03 0.00 0.04
Br 2.96 -0.09 0.02
Br 5.84 -0.01 0.03
K -0.08 -5.89 -0.02
K -0.10 -3.00 0.06
K -0.05 2.79 0.06
K -0.03 5.75 0.05

Relaxed: K21Br5
Energy released: 2674 kJ/mol, ±2%

Relaxed positions (Å):
K 4.29 -1.50 1.02
K 6.90 2.28 1.24
K 3.44 2.06 4.25
K 3.46 6.19 1.95
K -0.66 4.09 3.14
K 0.28 5.75 -1.47
K -3.91 4.83 -0.27
K -1.11 1.40 -0.54
K -4.56 0.98 1.82
K -4.20 -1.38 -1.71
K -7.41 -2.85 1.03
K -4.37 -5.96 -1.57
K -0.25 -7.01 -0.27
K 1.57 -4.76 3.21
K 0.20 -0.54 2.96
K 3.57 -4.63 -2.46
K 1.75 -0.26 -3.34
Br -4.22 1.83 -1.45
Br -2.32 -1.18 0.98
Br -1.41 -0.68 -3.18
Br 0.81 2.81 -2.87
Br 1.56 -0.26 -0.12
K -3.01 -4.06 2.23
K -0.24 -2.85 -0.94
K -2.20 2.33 -3.90
K 2.91 2.65 -0.31

Heated to 2200 K, 1.5 ps at each temperature: K13Br4, K3Br, K3 and 2 K